**Electron affinities of radicals, calculated (isolated molecules, 298.15 K, ±0.5 kcal/mol)**

| radical | anion | electron affinity (kcal/mol) |
| --- | --- | --- |
| [NH]c1c[nH]cc1C=NO | [NH-]c1c[nH]cc1C=NO | 37.5 |
| NC1=C[N]C=C1C=NO | Nc1c[n-]cc1C=NO | 49.6 |
| Nc1c[nH]cc1C=N[O] | Nc1c[nH]cc1C=N[O-] | 39.3 |
| [NH]c1c[nH]nc1F | [NH-]c1c[nH]nc1F | 30.8 |
| NC1=C[N]N=C1F | Nc1c[n-]nc1F | 55.7 |
| [NH]c1c[nH]nn1 | [NH-]c1c[nH]nn1 | 33.5 |
| NC1=C[N]N=N1 | Nc1c[n-]nn1 | 60.8 |
| [NH]c1cc(Br)ccc1C(F)(F)F | [NH-]c1cc(Br)ccc1C(F)(F)F | 59.3 |
| [NH]c1cc(C(F)F)c(O)cc1Oc1nccnn1 | [NH-]c1cc(C(F)F)c(O)cc1Oc1nccnn1 | 47.8 |
| Nc1cc(C(F)F)c([O])cc1Oc1nccnn1 | Nc1cc(C(F)F)c([O-])cc1Oc1nccnn1 | 58.9 |
| [NH]c1cc(CC(=O)C2CSCc3cccnc32)nnn1 | [NH-]c1cc(CC(=O)C2CSCc3cccnc32)nnn1 | 75.0 |
| Nc1cc([CH]C(=O)C2CSCc3cccnc32)nnn1 | Nc1cc([CH-]C(=O)C2CSCc3cccnc32)nnn1 | 66.3 |
| Nc1cc(CC(=O)[C]2CSCc3cccnc32)nnn1 | Nc1cc(CC(=O)[C-]2CSCc3cccnc32)nnn1 | 62.4 |
| [NH]c1cc(CO)c(Br)[nH]1 | [NH-]c1cc(CO)c(Br)[nH]1 | 35.3 |
| Nc1cc(C[O])c(Br)[nH]1 | Nc1cc(C[O-])c(Br)[nH]1 | 45.3 |
| NC1=CC(CO)=C(Br)[N]1 | Nc1cc(CO)c(Br)[n-]1 | 48.4 |
| [NH]c1cc(Cl)c2occc2n1 | [NH-]c1cc(Cl)c2occc2n1 | 51.4 |